Enthalpies of isomers, calculated (isolated molecules, 298.15 K):

C5H3F3O2S (±2 kJ/mol):

| isomer | relative enthalpy (kJ/mol) |
| --- | --- |
| Oc1sccc1OC(F)(F)F | 0.0 |
| Oc1ccc(OC(F)(F)F)s1 | 21.5 |
| FC(F)(F)Oc1ccc(S)o1 | 34.5 |

C6H14O3SSi (±0.9 kJ/mol):

| isomer | relative enthalpy (kJ/mol) |
| --- | --- |
| C[Si](C)(C)[C@H]1O[C@@H]1S(C)(=O)=O | 0.0 |
| C[Si](C)(C)[C@H]1O[C@H]1S(C)(=O)=O | 8.0 |

C5H5NO3 (±0.8 kJ/mol):

| isomer | relative enthalpy (kJ/mol) |
| --- | --- |
| C=C/C=C/C(=O)[N+](=O)[O-] | 0.0 |
| C=C/C=C\C(=O)[N+](=O)[O-] | 6.6 |

C5H9NOS (±1.5 kJ/mol):

| isomer | relative enthalpy (kJ/mol) |
| --- | --- |
| CC(=O)CCC(N)=S | 0.0 |
| CSC/C=C/C(N)=O | 30.1 |
| CS[C@H]1C(=O)N[C@@H]1C | 55.0 |
| CSCC(=N)C(C)=O | 67.3 |
| CC(=O)C[C@H]1N[C@H]1S | 138.2 |
| C=C[C@H]1C[N@]1[S@@](C)=O | 250.7 |

C5H7NO4 (±1.9 kJ/mol):

| isomer | relative enthalpy (kJ/mol) |
| --- | --- |
| CC(=O)OC(=O)CC(N)=O | 0.0 |
| CC(=O)OC/C=C/[N+](=O)[O-] | 392.3 |

C14H16O2 (±1.1 kJ/mol):

| isomer | relative enthalpy (kJ/mol) |
| --- | --- |
| C=C/C=C(\CCO)C(=O)c1ccc(C)cc1 | 0.0 |
| C=C/C=C(/CCO)C(=O)c1ccc(C)cc1 | 5.5 |